Isomers of C56 with a closed shell (machine-learned potential, ±4 kcal/mol), calculated

cage         pairs of pentagons that share an edge  roundness (shortest over longest axis)  energy above the lowest C56 cage with a closed shell (kcal/mol)
C56 no. 461  8                                      0.76                                    103.3
C56 no. 588  8                                      0.78                                    95.3
C56 no. 275  9                                      0.66                                    110.2
C56 no. 387  9                                      0.72                                    114.7
C56 no. 578  9                                      0.70                                    136.2
C56 no. 863  6                                      0.79                                    44.0
C56 no. 679  8                                      0.66                                    123.2
C56 no. 721  7                                      0.73                                    81.1